Relaxed molecules, calculated positions (Å). Atoms in no particular order

| atom | x (Å) | y (Å) | z (Å) |
| --- | --- | --- | --- |
| C1 | 0.349 | 2.958 | 1.440 |
| C2 | -2.076 | -3.049 | -0.481 |
| C3 | -0.910 | -3.224 | -1.403 |
| C4 | 0.521 | -0.804 | 1.092 |
| H5 | -2.526 | -3.929 | -0.047 |
| H6 | -0.224 | -3.347 | 0.700 |
| C7 | -0.688 | -2.681 | -0.014 |
| C8 | -0.287 | 0.160 | -1.695 |
| H9 | -2.751 | -2.233 | -0.684 |
| O10 | 0.836 | -0.156 | -1.962 |
| H11 | -1.079 | 1.410 | 1.035 |
| H12 | 1.978 | 4.289 | 1.880 |
| H13 | 2.949 | 0.122 | 1.681 |
| C14 | -0.042 | 1.641 | 1.235 |
| C15 | 0.892 | 0.602 | 1.306 |
| H16 | -0.804 | -2.534 | -2.225 |
| H17 | -0.592 | 1.519 | -3.294 |
| C18 | -1.105 | 1.202 | -2.394 |
| C19 | -0.335 | -1.268 | 0.177 |
| C20 | 2.218 | 0.917 | 1.615 |
| H21 | -0.388 | 3.748 | 1.388 |
| C22 | 2.610 | 2.236 | 1.815 |
| H23 | -0.556 | -4.225 | -1.598 |
| C24 | 1.676 | 3.263 | 1.722 |
| H25 | 3.642 | 2.461 | 2.039 |
| H26 | -1.228 | 2.051 | -1.722 |
| O27 | -1.011 | -0.393 | -0.676 |
| H28 | -2.094 | 0.815 | -2.628 |
| H29 | 1.024 | -1.546 | 1.699 |

Bonds of each atom but hydrogen, with their lengths:
C1: C14 1.389, H21 1.082, C24 1.390
C2: C3 1.497, H5 1.079, C7 1.510, H9 1.078
C3: C2 1.497, C7 1.508, H16 1.078, H23 1.080
C4: C15 1.470, C19 1.336, H29 1.083
C7: C2 1.510, C3 1.508, H6 1.081, C19 1.469
C8: O10 1.197, C18 1.498, O27 1.367
O10: C8 1.197
C14: C1 1.389, H11 1.081, C15 1.399
C15: C4 1.470, C14 1.399, C20 1.397
C18: C8 1.498, H17 1.083, H26 1.090, H28 1.087
C19: C4 1.336, C7 1.469, O27 1.396
C20: H13 1.082, C15 1.397, C22 1.390
C22: C20 1.390, C24 1.391, H25 1.080
C24: C1 1.390, H12 1.081, C22 1.391
O27: C8 1.367, C19 1.396

Double bonds: C4=C19, C8=O10
Aromatic bonds: C1:C14, C1:C24, C14:C15, C15:C20, C20:C22, C22:C24

SMILES: CC(=O)O/C(=C\c1ccccc1)C1CC1

Atoms in the order of the SMILES: C18, C8, O10, O27, C19, C4, C15, C14, C1, C24, C22, C20, C7, C3, C2


| atom | x (Å) | y (Å) | z (Å) |
| --- | --- | --- | --- |
| H1 | -0.630 | 3.895 | -0.897 |
| H2 | 0.918 | -1.435 | 2.420 |
| C3 | -0.062 | 2.138 | 0.174 |
| H4 | 0.827 | 2.569 | 0.612 |
| C5 | -2.026 | 2.291 | -1.218 |
| H6 | 1.468 | -2.487 | -1.354 |
| O7 | 0.502 | 0.174 | 1.303 |
| H8 | -1.785 | -0.799 | 0.155 |
| C9 | 2.818 | -1.486 | -0.052 |
| H10 | -0.802 | -1.294 | 2.005 |
| C11 | -2.335 | 0.976 | -0.911 |
| C12 | 0.448 | -2.134 | 0.483 |
| H13 | -2.665 | 2.863 | -1.876 |
| C14 | -0.380 | 0.814 | 0.478 |
| O15 | -0.113 | -3.204 | 0.459 |
| C16 | 1.427 | -1.711 | -0.588 |
| C17 | 0.215 | -1.168 | 1.634 |
| C18 | -1.518 | 0.225 | -0.065 |
| H19 | 3.539 | -1.073 | -0.776 |
| O20 | 3.157 | -1.746 | 1.076 |
| C21 | -0.883 | 2.869 | -0.668 |
| H22 | -3.218 | 0.515 | -1.331 |
| H23 | 1.093 | -0.788 | -1.068 |

Bonds of each atom but hydrogen, with their lengths:
C3: H4 1.081, C14 1.395, C21 1.385
C5: C11 1.385, H13 1.081, C21 1.394
O7: C14 1.367, C17 1.412
C9: C16 1.508, H19 1.102, O20 1.206
C11: C5 1.385, C18 1.395, H22 1.081
C12: O15 1.208, C16 1.511, C17 1.521
C14: C3 1.395, O7 1.367, C18 1.392
O15: C12 1.208
C16: H6 1.091, C9 1.508, C12 1.511, H23 1.093
C17: H2 1.088, O7 1.412, H10 1.090, C12 1.521
C18: H8 1.081, C11 1.395, C14 1.392
O20: C9 1.206
C21: H1 1.081, C3 1.385, C5 1.394

Double bonds: C9=O20, C12=O15
Aromatic bonds: C3:C14, C3:C21, C5:C11, C5:C21, C11:C18, C14:C18

SMILES: O=CCC(=O)COc1ccccc1

Atoms in the order of the SMILES: O20, C9, C16, C12, O15, C17, O7, C14, C3, C21, C5, C11, C18


| atom | x (Å) | y (Å) | z (Å) |
| --- | --- | --- | --- |
| H1 | -0.692 | -3.185 | -1.233 |
| C2 | 1.493 | 1.616 | 1.955 |
| C3 | -0.855 | -1.151 | -0.377 |
| H4 | -1.811 | -1.411 | 0.063 |
| H5 | 3.269 | 2.791 | 2.240 |
| B6 | -2.189 | -1.315 | -2.650 |
| C7 | 1.585 | 0.241 | 2.162 |
| H8 | -0.800 | 1.558 | -0.556 |
| C9 | -0.201 | -2.226 | -1.169 |
| O10 | -3.052 | -2.249 | -2.155 |
| C11 | -0.128 | 1.183 | 0.206 |
| H12 | 0.925 | -1.715 | 1.575 |
| H13 | -1.914 | -0.015 | -4.083 |
| H14 | 2.252 | -0.138 | 2.928 |
| C15 | 0.623 | 2.072 | 0.966 |
| C16 | -0.030 | -0.193 | 0.410 |
| C17 | -0.861 | -1.062 | -1.897 |
| C18 | 0.838 | -0.650 | 1.401 |
| H19 | -3.845 | -2.320 | -2.691 |
| H20 | -0.165 | -0.334 | -2.295 |
| H21 | 0.530 | 3.137 | 0.790 |
| H22 | 2.572 | 2.169 | 3.731 |
| H23 | 1.810 | 3.524 | 2.895 |
| O24 | -2.562 | -0.654 | -3.791 |
| C25 | 2.329 | 2.578 | 2.751 |
| H26 | 0.879 | -2.248 | -1.173 |

Bonds of each atom but hydrogen, with their lengths:
C2: C7 1.394, C15 1.394, C25 1.503
C3: H4 1.084, C9 1.487, C16 1.489, C17 1.523
B6: O10 1.365, C17 1.547, O24 1.370
C7: C2 1.394, H14 1.084, C18 1.390
C9: H1 1.079, C3 1.487, C17 1.523, H26 1.080
O10: B6 1.365, H19 0.960
C11: H8 1.083, C15 1.390, C16 1.394
C15: C2 1.394, C11 1.390, H21 1.083
C16: C3 1.489, C11 1.394, C18 1.394
C17: C3 1.523, B6 1.547, C9 1.523, H20 1.083
C18: C7 1.390, H12 1.083, C16 1.394
O24: B6 1.370, H13 0.956
C25: C2 1.503, H5 1.091, H22 1.089, H23 1.089

Aromatic bonds: C2:C7, C2:C15, C7:C18, C11:C15, C11:C16, C16:C18

SMILES: Cc1ccc([C@@H]2C[C@H]2B(O)O)cc1

Atoms in the order of the SMILES: C25, C2, C15, C11, C16, C3, C9, C17, B6, O10, O24, C18, C7


| atom | x (Å) | y (Å) | z (Å) |
| --- | --- | --- | --- |
| H1 | 0.036 | -0.470 | 3.103 |
| C2 | 1.212 | 1.475 | -0.851 |
| C3 | 0.886 | 0.169 | -2.937 |
| H4 | 1.150 | -1.827 | -1.099 |
| C5 | -0.034 | -1.076 | 0.430 |
| H6 | -0.614 | 1.234 | 2.963 |
| C7 | -0.802 | -0.014 | 1.099 |
| C8 | -1.901 | -0.334 | 2.076 |
| H9 | 1.294 | 1.556 | 0.225 |
| C10 | -0.620 | 0.219 | 2.592 |
| C11 | 0.700 | -0.932 | -0.683 |
| Br12 | -2.384 | -2.137 | 2.481 |
| C13 | 0.934 | 0.308 | -1.442 |
| H14 | 1.601 | -0.583 | -3.272 |
| H15 | 1.388 | 2.366 | -1.437 |
| H16 | -0.101 | -0.164 | -3.262 |
| H17 | -0.100 | -2.063 | 0.872 |
| H18 | 1.117 | 1.111 | -3.429 |
| H19 | -2.778 | 0.292 | 2.067 |
| H20 | -0.982 | 0.870 | 0.505 |

Bonds of each atom but hydrogen, with their lengths:
C2: H9 1.082, C13 1.337, H15 1.081
C3: C13 1.502, H14 1.090, H16 1.091, H18 1.088
C5: C7 1.471, C11 1.341, H17 1.083
C7: C5 1.471, C8 1.505, C10 1.522, H20 1.080
C8: C7 1.505, C10 1.488, Br12 1.910, H19 1.078
C10: H1 1.080, H6 1.081, C7 1.522, C8 1.488
C11: H4 1.085, C5 1.341, C13 1.473
Br12: C8 1.910
C13: C2 1.337, C3 1.502, C11 1.473

Double bonds: C2=C13, C5=C11

SMILES: C=C(C)/C=C\[C@@H]1C[C@@H]1Br

Atoms in the order of the SMILES: C2, C13, C3, C11, C5, C7, C10, C8, Br12


| atom | x (Å) | y (Å) | z (Å) |
| --- | --- | --- | --- |
| H1 | -1.953 | 0.186 | -2.071 |
| H2 | 0.790 | 1.374 | -0.763 |
| C3 | 0.671 | 0.322 | -1.003 |
| C4 | 0.756 | -0.591 | -0.034 |
| C5 | 1.021 | -0.260 | 1.401 |
| H6 | -1.933 | -0.242 | 2.787 |
| H7 | 0.611 | -1.642 | -0.268 |
| O8 | -0.037 | -0.667 | 2.251 |
| H9 | 1.138 | 0.407 | -3.092 |
| H10 | 1.901 | -0.793 | 1.760 |
| C11 | 0.382 | -0.007 | -2.426 |
| S12 | -1.172 | 0.751 | -2.999 |
| H13 | 0.346 | -1.084 | -2.583 |
| C14 | -1.184 | 0.140 | 2.101 |
| H15 | -0.962 | 1.183 | 2.352 |
| H16 | 1.202 | 0.817 | 1.508 |
| H17 | -1.575 | 0.105 | 1.081 |

Bonds of each atom but hydrogen, with their lengths:
C3: H2 1.086, C4 1.334, C11 1.489
C4: C3 1.334, C5 1.496, H7 1.086
C5: C4 1.496, O8 1.417, H10 1.090, H16 1.097
O8: C5 1.417, C14 1.410
C11: C3 1.489, H9 1.089, S12 1.821, H13 1.089
S12: H1 1.338, C11 1.821
C14: H6 1.085, O8 1.410, H15 1.096, H17 1.093

Double bond: C3=C4

SMILES: COC/C=C/CS

Atoms in the order of the SMILES: C14, O8, C5, C4, C3, C11, S12


| atom | x (Å) | y (Å) | z (Å) |
| --- | --- | --- | --- |
| O1 | 1.988 | -0.768 | -0.527 |
| H2 | -3.490 | -4.712 | -1.552 |
| C3 | -2.127 | -1.808 | 0.345 |
| C4 | -2.679 | -2.943 | -0.390 |
| C5 | 1.024 | 3.579 | -0.394 |
| H6 | 0.696 | 4.003 | -1.337 |
| C7 | -0.667 | -1.566 | -0.019 |
| C8 | -0.085 | -0.403 | 0.738 |
| H9 | -2.710 | -0.913 | 0.134 |
| H10 | -0.053 | -2.449 | 0.167 |
| H11 | 0.332 | 3.866 | 0.398 |
| O12 | -0.751 | 0.303 | 1.466 |
| H13 | -2.216 | -1.986 | 1.416 |
| C14 | -3.106 | -3.885 | -1.010 |
| C15 | 1.057 | 2.082 | -0.479 |
| H16 | 2.006 | 3.967 | -0.122 |
| C17 | 1.419 | -0.151 | 0.604 |
| H18 | 1.357 | 1.762 | 1.608 |
| H19 | -0.562 | -1.362 | -1.086 |
| H20 | 1.875 | -0.637 | 1.471 |
| O21 | 0.580 | 1.479 | -1.422 |
| C22 | 1.708 | 1.340 | 0.667 |
| H23 | 1.623 | -0.303 | -1.289 |
| H24 | 2.786 | 1.507 | 0.612 |

Bonds of each atom but hydrogen, with their lengths:
O1: C17 1.408, H23 0.964
C3: C4 1.461, C7 1.524, H9 1.089, H13 1.089
C4: C3 1.461, C14 1.206
C5: H6 1.085, H11 1.090, C15 1.500, H16 1.090
C7: C3 1.524, C8 1.505, H10 1.091, H19 1.091
C8: C7 1.505, O12 1.213, C17 1.531
O12: C8 1.213
C14: H2 1.061, C4 1.206
C15: C5 1.500, O21 1.217, C22 1.513
C17: O1 1.408, C8 1.531, H20 1.094, C22 1.520
O21: C15 1.217
C22: C15 1.513, C17 1.520, H18 1.089, H24 1.092

Double bonds: C8=O12, C15=O21
Triple bond: C4#C14

SMILES: C#CCCC(=O)[C@@H](O)CC(C)=O

Atoms in the order of the SMILES: C14, C4, C3, C7, C8, O12, C17, O1, C22, C15, C5, O21